# Bond dissociation enthalpy by substituent (computed, isolated molecules, 298.15 K, ±2 kJ/mol)

substituent: molecule | product | bond dissociation enthalpy (kJ/mol)
- carboxy: O=COCCC(=O)O | [O]C=O + [CH2]CC(=O)O | 382
- phenoxy: O=COCCOc1ccccc1 | [O]C=O + [CH2]COc1ccccc1 | 384
- fluoromethyl: O=COCCCF | [O]C=O + [CH2]CCF | 386
- ethyl: CCCCOC=O | [CH2]CCC + [O]C=O | 386
- 4-cyanophenyl: N#Cc1ccc(CCOC=O)cc1 | [CH2]Cc1ccc(C#N)cc1 + [O]C=O | 386
- aminomethyl: NCCCOC=O | [CH2]CCN + [O]C=O | 387
- benzyl: O=COCCCc1ccccc1 | [O]C=O + [CH2]CCc1ccccc1 | 388
- 4-aminophenyl: Nc1ccc(CCOC=O)cc1 | [CH2]Cc1ccc(N)cc1 + [O]C=O | 389

- dimethylamino: CN(C)[SiH2]OCc1ccc(Cl)cc1 | CN(C)[SiH2][O] + [CH2]c1ccc(Cl)cc1 | 340
- 2-hydroxyethyl: OCC[SiH2]OCc1ccc(Cl)cc1 | [O][SiH2]CCO + [CH2]c1ccc(Cl)cc1 | 346
- H: [SiH3]OCc1ccc(Cl)cc1 | [O][SiH3] + [CH2]c1ccc(Cl)cc1 | 347
- isopropenyl: C=C(C)[SiH2]OCc1ccc(Cl)cc1 | C=C(C)[SiH2][O] + [CH2]c1ccc(Cl)cc1 | 350
- phenyl: Clc1ccc(CO[SiH2]c2ccccc2)cc1 | [CH2]c1ccc(Cl)cc1 + [O][SiH2]c1ccccc1 | 355
- trifluoromethoxy: FC(F)(F)O[SiH2]OCc1ccc(Cl)cc1 | [O][SiH2]OC(F)(F)F + [CH2]c1ccc(Cl)cc1 | 357
- 4-chlorophenyl: Clc1ccc(CO[SiH2]c2ccc(Cl)cc2)cc1 | [CH2]c1ccc(Cl)cc1 + [O][SiH2]c1ccc(Cl)cc1 | 358

- isopropenyl: C=C(C)CC(O)(CCl)OC | [CH2]C(=C)C + CO[C](O)CCl | 310
- 4-(trifluoromethyl)phenyl: COC(O)(CCl)Cc1ccc(C(F)(F)F)cc1 | CO[C](O)CCl + [CH2]c1ccc(C(F)(F)F)cc1 | 314
- dimethylphosphino: COC(O)(CCl)CP(C)C | CO[C](O)CCl + [CH2]P(C)C | 341
- nitro: COC(O)(CCl)C[N+](=O)[O-] | CO[C](O)CCl + [CH2][N+](=O)[O-] | 361
- carbamoyl: COC(O)(CCl)CC(N)=O | CO[C](O)CCl + [CH2]C(N)=O | 364
- H: COC(C)(O)CCl | CO[C](O)CCl + [CH3] | 365
- methoxymethyl: COCCC(O)(CCl)OC | [CH2]COC + CO[C](O)CCl | 370